**Conformers (computed, gas phase, atoms numbered as in the SMILES, hydrogens last, ±0.1 kcal/mol)**

N#Cc1c[nH]c2cc(CO)ccc12:

{"conformer": "1", "shape": "C7-C8-C9-O10 30°; C8-C9-O10-H19 62°", "relative_energy_kcal_per_mol": 0.00}
{"conformer": "2", "shape": "C7-C8-C9-O10 0°; C8-C9-O10-H19 179°", "relative_energy_kcal_per_mol": 0.30}
{"conformer": "3", "shape": "C7-C8-C9-O10 -139°; C8-C9-O10-H19 -170°", "relative_energy_kcal_per_mol": 1.39}

N#Cc1c[nH]c2cc(Cc3ccccc3)ccc12:

{"conformer": "1", "shape": "C7-C8-C9-C10 18°; C8-C9-C10-C11 -100°", "relative_energy_kcal_per_mol": 0.00}
{"conformer": "2", "shape": "C7-C8-C9-C10 -115°; C8-C9-C10-C11 -116°", "relative_energy_kcal_per_mol": 0.37}
{"conformer": "3", "shape": "C7-C8-C9-C10 127°; C8-C9-C10-C11 -43°", "relative_energy_kcal_per_mol": 0.40}
{"conformer": "4", "shape": "C7-C8-C9-C10 57°; C8-C9-C10-C11 62°", "relative_energy_kcal_per_mol": 0.41}
{"conformer": "5", "shape": "C7-C8-C9-C10 72°; C8-C9-C10-C11 -138°", "relative_energy_kcal_per_mol": 0.53}

N#Cc1ccc2c(C(=O)O)c[nH]c2c1:

{"conformer": "1", "shape": "C6-C7-C8-O9 0°; C7-C8-O10-H17 -180°", "relative_energy_kcal_per_mol": 0.00}
{"conformer": "2", "shape": "C6-C7-C8-O9 -180°; C7-C8-O10-H17 -180°", "relative_energy_kcal_per_mol": 0.47}
{"conformer": "3", "shape": "C6-C7-C8-O9 -7°; C7-C8-O10-H17 -6°", "relative_energy_kcal_per_mol": 7.05}
{"conformer": "4", "shape": "C6-C7-C8-O9 -162°; C7-C8-O10-H17 9°", "relative_energy_kcal_per_mol": 7.20}

N#Cc1ccc2c(CN)c[nH]c2c1:

{"conformer": "1", "shape": "C6-C7-C8-N9 54°; C7-C8-N9-H18 62°", "relative_energy_kcal_per_mol": 0.00}
{"conformer": "2", "shape": "C6-C7-C8-N9 -70°; C7-C8-N9-H18 59°", "relative_energy_kcal_per_mol": 0.45}

N#Cc1ccc2c(Cc3ccccc3)c[nH]c2c1:

{"conformer": "1", "shape": "C6-C7-C8-C9 -179°; C7-C8-C9-C10 87°", "relative_energy_kcal_per_mol": 0.00}
{"conformer": "2", "shape": "C6-C7-C8-C9 55°; C7-C8-C9-C10 41°", "relative_energy_kcal_per_mol": 0.09}
{"conformer": "3", "shape": "C6-C7-C8-C9 59°; C7-C8-C9-C10 -142°", "relative_energy_kcal_per_mol": 0.09}
{"conformer": "4", "shape": "C6-C7-C8-C9 57°; C7-C8-C9-C10 -145°", "relative_energy_kcal_per_mol": 0.10}

N#Cc1ccc2c(S)c[nH]c2c1:

{"conformer": "1", "shape": "C6-C7-S8-H15 77°", "relative_energy_kcal_per_mol": 0.00}
{"conformer": "2", "shape": "C6-C7-S8-H15 -177°", "relative_energy_kcal_per_mol": 2.34}